Enthalpies of isomers (computed, gas phase, 298.15 K):

**C12H24FN3O2S (±0.013 eV)**

{"isomer": "CN(CNS(=O)(=O)[C@H]1CCCCCN1)[C@@H]1CC[C@H]1F", "relative_enthalpy_ev": 0.000}
{"isomer": "CN(CNS(=O)(=O)[C@H]1CCCCCN1)[C@H]1CC[C@@H]1F", "relative_enthalpy_ev": 0.090}
{"isomer": "CN(CNS(=O)(=O)[C@H]1CCCCCN1)[C@H]1CC[C@H]1F", "relative_enthalpy_ev": 0.171}
{"isomer": "CN(CNS(=O)(=O)[C@H]1CCCCCN1)[C@@H]1CC[C@@H]1F", "relative_enthalpy_ev": 0.201}

**C6H11ClO3 (±0.009 eV)**

{"isomer": "CC(=O)CC[C@H](O)[C@H](O)Cl", "relative_enthalpy_ev": 0.000}
{"isomer": "CC(=O)CC[C@H](O)[C@@H](O)Cl", "relative_enthalpy_ev": 0.001}

**C11H14BF3N4O2S (±0.04 eV)**

{"isomer": "NN[C@H]1SCCN1B(O/C=N/c1ccccc1)OC(F)(F)F", "relative_enthalpy_ev": 0.000}
{"isomer": "N#COB(OC(F)(F)F)n1cncc1S[C@H]1CCCCNC1", "relative_enthalpy_ev": 0.286}

**C8H16N2 (±0.009 eV)**

{"isomer": "C1C[C@H]2CCNCN[C@H]2C1", "relative_enthalpy_ev": 0.000}
{"isomer": "C1C[C@H]2CCNCN[C@@H]2C1", "relative_enthalpy_ev": 0.046}

**C7H17NSi (±0.008 eV)**

{"isomer": "CN(C)/C=C/[Si](C)(C)C", "relative_enthalpy_ev": 0.000}
{"isomer": "CN(C)/C=C\\[Si](C)(C)C", "relative_enthalpy_ev": 0.225}

**C9H10F2O (±0.01 eV)**

{"isomer": "C#CC[C@H](C=C)O/C=C/C(F)F", "relative_enthalpy_ev": 0.000}
{"isomer": "C#CC[C@H](C=C)O/C=C\\C(F)F", "relative_enthalpy_ev": 0.031}